Computed vibrations (gas phase, harmonic):

**CS(=O)(=O)[C@@H]1C[C@H](Oc2nnns2)C[C@@]1(C(=O)O)C(F)F, C9H11F2N3O5S2**

Vibrational wavenumbers, cm⁻¹: 22, 44, 46, 60, 73, 85, 107, 119, 122, 156, 167, 185, 199, 222, 228, 254, 280, 294, 323, 342, 360, 398, 433, 457, 485, 507, 528, 545, 569, 579, 600, 604, 643, 664, 688, 703, 756, 766, 782, 801, 828, 890, 897, 935, 970, 980, 1002, 1025, 1041, 1067, 1099, 1111, 1123, 1132, 1141, 1163, 1182, 1221, 1246, 1258, 1277, 1288, 1308, 1327, 1337, 1346, 1354, 1360, 1379, 1395, 1406, 1409, 1428, 1461, 1463, 1470, 1499, 1513, 1816, 3061, 3071, 3077, 3094, 3103, 3138, 3159, 3166, 3171, 3178, 3766
Zero-point energy: 140.6 kcal/mol
Entropy at 298.15 K (vibrations below 60 cm^-1 counted as 60): 611.0 J/(mol K)
Rotational constants (GHz): 0.491, 0.157, 0.144

**CS(=O)(=O)[C@@H]1C[C@H](Oc2nnns2)C[C@]1(C(=O)O)C(F)F, C9H11F2N3O5S2**

Vibrational wavenumbers, cm⁻¹: 24, 34, 51, 64, 81, 96, 116, 137, 144, 157, 166, 194, 206, 218, 238, 250, 292, 307, 332, 350, 372, 384, 408, 448, 481, 516, 543, 554, 570, 598, 602, 635, 646, 662, 696, 719, 757, 778, 798, 822, 831, 860, 904, 935, 977, 979, 990, 1012, 1025, 1055, 1091, 1100, 1114, 1129, 1135, 1161, 1179, 1201, 1223, 1252, 1274, 1299, 1306, 1326, 1326, 1347, 1359, 1361, 1370, 1380, 1393, 1399, 1449, 1454, 1465, 1482, 1492, 1508, 1808, 3059, 3069, 3085, 3098, 3124, 3149, 3164, 3168, 3174, 3199, 3762
Zero-point energy: 140.7 kcal/mol
Entropy at 298.15 K (vibrations below 60 cm^-1 counted as 60): 602.7 J/(mol K)
Rotational constants (GHz): 0.493, 0.179, 0.161